Computed conformers (gas phase, atoms numbered as in the SMILES, hydrogens last, from a machine-learned potential, ±0.4 kJ/mol)

CS(=O)(=O)[C@H](NC(F)F)C(=O)O

conformer	shape	energy above the lowest (kJ/mol)
1	C1-S2-C5-N6 177°; S2-C5-N6-C7 91°; C5-N6-C7-F8 63°; S2-C5-C10-O11 -50°; C5-C10-O12-H19 -1°; hydrogen bond O12-H···N6 1.97 Å	0.00
2	C1-S2-C5-N6 60°; S2-C5-N6-C7 51°; C5-N6-C7-F8 147°; S2-C5-C10-O11 127°; C5-C10-O12-H19 16°; hydrogen bond O12-H···O3 1.84 Å	0.76
3	C1-S2-C5-N6 -177°; S2-C5-N6-C7 120°; C5-N6-C7-F8 -50°; S2-C5-C10-O11 -62°; C5-C10-O12-H19 1°; hydrogen bond O12-H···N6 1.99 Å	4.15
4	C1-S2-C5-N6 -66°; S2-C5-N6-C7 156°; C5-N6-C7-F8 62°; S2-C5-C10-O11 88°; C5-C10-O12-H19 177°	4.83
5	C1-S2-C5-N6 -164°; S2-C5-N6-C7 157°; C5-N6-C7-F8 179°; S2-C5-C10-O11 -81°; C5-C10-O12-H19 -3°; hydrogen bond N6-H···O3 2.27 Å; hydrogen bond O12-H···N6 2.07 Å	5.56

19
CS(=O)(=O)[C@H](NC(F)F)C(=O)O conformer 1, 0.00 kJ/mol
C 1.36 -2.16 -0.70
S 0.84 -0.51 -0.98
O 1.97 0.37 -0.92
O -0.02 -0.49 -2.12
C -0.23 -0.01 0.41
N -0.59 1.37 0.19
C -1.80 1.58 -0.54
F -2.82 1.07 0.18
F -1.98 2.91 -0.64
C 0.45 -0.21 1.77
O 0.97 -1.25 2.08
O 0.36 0.83 2.58
H 2.01 -2.20 0.16
H 1.89 -2.44 -1.62
H 0.49 -2.79 -0.57
H -1.11 -0.65 0.39
H 0.17 1.89 -0.24
H -1.83 1.15 -1.54
H -0.12 1.53 2.10

19
CS(=O)(=O)[C@H](NC(F)F)C(=O)O conformer 2, 0.76 kJ/mol
C 0.16 -1.39 -1.47
S 1.22 -0.53 -0.36
O 2.27 0.13 -1.11
O 1.58 -1.39 0.72
C 0.20 0.82 0.32
N -0.96 0.40 1.02
C -0.96 -0.55 2.04
F -1.90 -0.24 2.96
F -1.32 -1.79 1.58
C -0.23 1.80 -0.79
O -1.39 2.07 -0.95
O 0.74 2.31 -1.53
H 0.76 -2.20 -1.88
H -0.68 -1.78 -0.90
H -0.16 -0.71 -2.26
H 0.93 1.32 0.96
H -1.83 0.59 0.55
H 0.01 -0.64 2.51
H 1.56 1.80 -1.41

19
CS(=O)(=O)[C@H](NC(F)F)C(=O)O conformer 3, 4.15 kJ/mol
C 2.41 -0.71 0.87
S 0.78 -1.19 0.44
O 0.10 -1.62 1.62
O 0.81 -2.04 -0.72
C -0.07 0.32 -0.11
N -1.45 -0.05 -0.40
C -2.43 0.61 0.37
F -2.19 0.56 1.70
F -2.44 1.92 0.04
C 0.64 0.94 -1.32
O 1.77 1.33 -1.25
O -0.09 1.01 -2.42
H 2.88 -1.62 1.23
H 2.92 -0.32 -0.01
H 2.36 0.04 1.66
H -0.02 1.03 0.72
H -1.59 -1.05 -0.42
H -3.41 0.18 0.18
H -0.97 0.65 -2.20

19
CS(=O)(=O)[C@H](NC(F)F)C(=O)O conformer 4, 4.83 kJ/mol
C 1.59 0.34 1.92
S 0.19 1.15 1.21
O -0.83 1.28 2.20
O 0.65 2.29 0.48
C -0.38 -0.07 -0.01
N 0.63 -0.20 -1.02
C 0.60 -1.42 -1.72
F -0.56 -1.62 -2.40
F 1.59 -1.42 -2.63
C -1.73 0.41 -0.54
O -1.82 1.15 -1.48
O -2.75 -0.09 0.16
H 1.26 -0.54 2.46
H 2.03 1.06 2.59
H 2.29 0.08 1.12
H -0.52 -1.01 0.54
H 0.60 0.59 -1.65
H 0.72 -2.27 -1.04
H -3.56 0.30 -0.20

NC(N)C(=O)OCS

conformer	shape	energy above the lowest (kJ/mol)
1	H9-N1-C2-N3 -174°; N1-C2-N3-H12 43°; N1-C2-C4-O5 86°; C2-C4-O6-C7 173°; C4-O6-C7-S8 -76°	0.00
2	H9-N1-C2-N3 178°; N1-C2-N3-H12 178°; N1-C2-C4-O5 -7°; C2-C4-O6-C7 178°; C4-O6-C7-S8 -78°	2.46
3	H9-N1-C2-N3 -59°; N1-C2-N3-H12 -61°; N1-C2-C4-O5 121°; C2-C4-O6-C7 179°; C4-O6-C7-S8 -78°	3.36
4	H9-N1-C2-N3 60°; N1-C2-N3-H12 62°; N1-C2-C4-O5 61°; C2-C4-O6-C7 -178°; C4-O6-C7-S8 -78°	5.39
5	H9-N1-C2-N3 -61°; N1-C2-N3-H12 -58°; N1-C2-C4-O5 9°; C2-C4-O6-C7 179°; C4-O6-C7-S8 -179°	11.48

16
NC(N)C(=O)OCS conformer 1, 0.00 kJ/mol
N -0.34 1.16 1.73
C -0.53 1.28 0.28
N -1.89 1.59 -0.08
C -0.16 -0.03 -0.40
O -0.91 -0.96 -0.54
O 1.13 -0.05 -0.74
C 1.60 -1.31 -1.25
S 1.84 -2.56 0.02
H 0.64 1.05 1.95
H -0.83 0.35 2.08
H 0.14 2.06 -0.07
H -2.25 2.31 0.54
H -2.47 0.77 0.01
H 0.91 -1.67 -2.00
H 2.57 -1.10 -1.68
H 0.55 -2.89 0.13

16
NC(N)C(=O)OCS conformer 2, 2.46 kJ/mol
N -1.71 0.32 -1.78
C -0.60 0.75 -0.98
N 0.53 0.97 -1.87
C -0.17 -0.27 0.07
O -0.75 -1.29 0.33
O 0.94 0.14 0.72
C 1.39 -0.73 1.76
S 0.44 -0.59 3.28
H -2.51 0.12 -1.19
H -1.46 -0.54 -2.26
H -0.91 1.64 -0.42
H 1.33 1.31 -1.35
H 0.27 1.67 -2.55
H 1.38 -1.76 1.40
H 2.40 -0.41 1.98
H -0.58 -1.35 2.86

16
NC(N)C(=O)OCS conformer 3, 3.36 kJ/mol
N -0.98 1.78 0.17
C 0.24 1.19 0.71
N 1.32 2.09 0.42
C 0.39 -0.19 0.08
O 1.33 -0.56 -0.58
O -0.66 -0.97 0.38
C -0.62 -2.29 -0.17
S -1.06 -2.36 -1.91
H -1.12 2.68 0.60
H -1.78 1.19 0.36
H 0.21 1.04 1.80
H 1.41 2.18 -0.59
H 2.20 1.71 0.76
H -1.36 -2.86 0.37
H 0.37 -2.71 -0.02
H 0.11 -1.91 -2.36

16
NC(N)C(=O)OCS conformer 4, 5.39 kJ/mol
N -0.09 1.97 -0.91
C -0.02 0.55 -1.20
N -1.07 -0.06 -2.00
C -0.07 -0.16 0.14
O -1.00 -0.06 0.90
O 1.02 -0.91 0.37
C 0.99 -1.63 1.61
S 1.39 -0.63 3.04
H -0.94 2.18 -0.41
H -0.08 2.51 -1.77
H 0.93 0.34 -1.68
H -1.09 0.34 -2.93
H -1.97 0.10 -1.57
H 1.77 -2.37 1.52
H 0.02 -2.10 1.74
H 0.19 -0.05 3.14

Nc1ccc(CC(=O)NCC(=O)O)cc1

conformer	shape	energy above the lowest (kJ/mol)
1	H16-N1-C2-C3 -25°; C4-C5-C6-C7 -84°; C5-C6-C7-O8 -179°; C6-C7-N9-C10 -176°; C7-N9-C10-C11 -76°; hydrogen bond O13-H···O8 1.74 Å	0.00
2	H16-N1-C2-C3 -27°; C4-C5-C6-C7 -73°; C5-C6-C7-O8 167°; C6-C7-N9-C10 168°; C7-N9-C10-C11 -80°	3.42
3	H16-N1-C2-C3 156°; C4-C5-C6-C7 112°; C5-C6-C7-O8 164°; C6-C7-N9-C10 168°; C7-N9-C10-C11 -74°	3.44
4	H16-N1-C2-C3 -26°; C4-C5-C6-C7 69°; C5-C6-C7-O8 -167°; C6-C7-N9-C10 -168°; C7-N9-C10-C11 83°	3.96